Binding of pairs of molecules (computed, gas phase, best geometry found, against the relaxed molecules far apart, machine-learned potential, ±0.004 eV)

pair,interaction energy (eV)
FC(F)[C@@H](F)Cl with Cl,-0.160
C=C/C=N/S with OC=O,-0.203
N/C=C/N with NC=O,-0.434
c1cc[nH+]cc1 with ClCl,-0.250
ClC[SiH2]C1CC1 with CC(N)=O,-0.314
C=C=CCOC with CC#N,-0.214